Calculated deprotonation enthalpies (isolated molecules, 298.15 K, ±1.9 kJ/mol)

**OCc1csc(Cl)n1**

ion formed: atom, deprotonation enthalpy (kJ/mol)
- [O-]Cc1csc(Cl)n1: O, 1521.8

**OCc1csc(S)n1**

- OCc1csc([S-])n1: S, 1360.0
- [O-]Cc1csc(S)n1: O, 1531.1

**OCc1cscn1**

- [O-]Cc1cscn1: O, 1541.2